Calculated bond dissociation enthalpies (isolated molecules, 298.15 K, ±2 kJ/mol)

CC(=O)CC1CCCO1

{"bond": "C-H", "radicals_formed": "CC(=O)CC1[CH]CCO1 + [H] (hydrogen atom)", "bond_dissociation_enthalpy_kj_per_mol": 410.9}
{"bond": "C-H", "radicals_formed": "CC(=O)CC1C[CH]CO1 + [H] (hydrogen atom)", "bond_dissociation_enthalpy_kj_per_mol": 409.2}
{"bond": "C-H", "radicals_formed": "[CH2]C(=O)CC1CCCO1 + [H] (hydrogen atom)", "bond_dissociation_enthalpy_kj_per_mol": 402.7}
{"bond": "C-H", "radicals_formed": "CC(=O)CC1CC[CH]O1 + [H] (hydrogen atom)", "bond_dissociation_enthalpy_kj_per_mol": 391.1}
{"bond": "C-H", "radicals_formed": "CC(=O)[CH]C1CCCO1 + [H] (hydrogen atom)", "bond_dissociation_enthalpy_kj_per_mol": 389.1}
{"bond": "C-H", "radicals_formed": "CC(=O)C[C]1CCCO1 + [H] (hydrogen atom)", "bond_dissociation_enthalpy_kj_per_mol": 384.3}
{"bond": "C-C", "radicals_formed": "C[C]=O (acetyl radical) + [CH2]C1CCCO1", "bond_dissociation_enthalpy_kj_per_mol": 356.1}
{"bond": "C-C", "radicals_formed": "[CH3] (methyl radical) + O=[C]CC1CCCO1", "bond_dissociation_enthalpy_kj_per_mol": 355.3}
{"bond": "C-C", "radicals_formed": "[CH2]C(C)=O + [CH]1CCCO1", "bond_dissociation_enthalpy_kj_per_mol": 335.6}

C=CCC(=O)OCS

{"bond": "C-H", "radicals_formed": "[CH]=CCC(=O)OCS + [H] (hydrogen atom)", "bond_dissociation_enthalpy_kj_per_mol": 466.3}
{"bond": "C-H", "radicals_formed": "C=[C]CC(=O)OCS + [H] (hydrogen atom)", "bond_dissociation_enthalpy_kj_per_mol": 456.8}
{"bond": "C-O", "radicals_formed": "C=CC[C]=O + [O]CS", "bond_dissociation_enthalpy_kj_per_mol": 415.7}
{"bond": "C-H", "radicals_formed": "C=CCC(=O)O[CH]S + [H] (hydrogen atom)", "bond_dissociation_enthalpy_kj_per_mol": 405.6}
{"bond": "C-C", "radicals_formed": "[CH]=C (vinyl radical) + [CH2]C(=O)OCS", "bond_dissociation_enthalpy_kj_per_mol": 402.8}
{"bond": "S-H", "radicals_formed": "C=CCC(=O)OC[S] + [H] (hydrogen atom)", "bond_dissociation_enthalpy_kj_per_mol": 367.5}
{"bond": "C-O", "radicals_formed": "C=CCC([O])=O + [CH2]S", "bond_dissociation_enthalpy_kj_per_mol": 349.3}
{"bond": "C-H", "radicals_formed": "C=C[CH]C(=O)OCS + [H] (hydrogen atom)", "bond_dissociation_enthalpy_kj_per_mol": 340.6}
{"bond": "C-C", "radicals_formed": "[CH2]C=C (allyl radical) + O=[C]OCS", "bond_dissociation_enthalpy_kj_per_mol": 331.7}
{"bond": "C-S", "radicals_formed": "[CH2]OC(=O)CC=C + [SH] (sulfanyl radical)", "bond_dissociation_enthalpy_kj_per_mol": 312.5}